# Reaction thermochemistry, calculated (gas phase, 298.15 K, ±0.7 kcal/mol)

reaction	type	heat of reaction (kcal/mol)
C=Cc1cccc(NCCN)c1 + water, O -> CC(O)c1cccc(NCCN)c1	addition of water to the C=C bond	-8.4
C=Cc1cccc(NCCN)c1 + hydrogen, [H][H] -> CCc1cccc(NCCN)c1	hydrogenation of the C=C bond	-27.9